## Conformers (calculated, gas phase, atoms numbered as in the SMILES, hydrogens last, machine-learned potential, ±0.1 kcal/mol)

### C#C/C=C/C=C/F

conformer,shape,relative energy (kcal/mol)
1,C3-C4-C5-C6 -180°,0.00
2,C3-C4-C5-C6 37°,3.07

### C#C/C=C\C=C\F

conformer,shape,relative energy (kcal/mol)
1,C3-C4-C5-C6 -180°,0.00
2,C3-C4-C5-C6 0°,2.93

### C=CCOc1cccc(C(=O)O)c1

conformer,shape,relative energy (kcal/mol)
1,C1-C2-C3-O4 125°; C2-C3-O4-C5 179°; C3-O4-C5-C6 180°; C8-C9-C10-O11 179°; C9-C10-O12-H22 180°,0.00
2,C1-C2-C3-O4 3°; C2-C3-O4-C5 81°; C3-O4-C5-C6 174°; C8-C9-C10-O11 180°; C9-C10-O12-H22 180°,0.05
3,C1-C2-C3-O4 2°; C2-C3-O4-C5 82°; C3-O4-C5-C6 174°; C8-C9-C10-O11 0°; C9-C10-O12-H22 -180°,0.33
4,C1-C2-C3-O4 125°; C2-C3-O4-C5 178°; C3-O4-C5-C6 -180°; C8-C9-C10-O11 -1°; C9-C10-O12-H22 -180°,0.35
5,C1-C2-C3-O4 125°; C2-C3-O4-C5 178°; C3-O4-C5-C6 1°; C8-C9-C10-O11 0°; C9-C10-O12-H22 -180°,0.73

### CC(=O)NC1=C[C@@H](c2ccc(C(F)(F)F)cc2)C1

conformer,shape,relative energy (kcal/mol)
1,C1-C2-N4-C5 -179°; C2-N4-C5-C6 -1°; C6-C7-C8-C9 32°; C10-C11-C12-F13 65°,0.00
2,C1-C2-N4-C5 -179°; C2-N4-C5-C6 -178°; C6-C7-C8-C9 37°; C10-C11-C12-F13 30°,0.75
3,C1-C2-N4-C5 -177°; C2-N4-C5-C6 -176°; C6-C7-C8-C9 -140°; C10-C11-C12-F13 77°,0.76
4,C1-C2-N4-C5 1°; C2-N4-C5-C6 1°; C6-C7-C8-C9 -140°; C10-C11-C12-F13 98°,0.81
5,C1-C2-N4-C5 0°; C2-N4-C5-C6 -179°; C6-C7-C8-C9 -149°; C10-C11-C12-F13 23°,1.95

### CC(=O)Nc1ccc2ccc(N(C)C)cc2n1

conformer,shape,relative energy (kcal/mol)
1,C1-C2-N4-C5 -177°; C2-N4-C5-C6 -1°; C10-C11-N12-C13 49°,0.00
2,C1-C2-N4-C5 -178°; C2-N4-C5-C6 2°; C10-C11-N12-C13 169°,0.01
3,C1-C2-N4-C5 -179°; C2-N4-C5-C6 -2°; C10-C11-N12-C13 -23°,0.03
4,C1-C2-N4-C5 1°; C2-N4-C5-C6 180°; C10-C11-N12-C13 -169°,2.53

### COC(=O)CC(=C=O)[Si](C)(C)C

conformer,shape,relative energy (kcal/mol)
1,C1-O2-C3-O4 -2°; O2-C3-C5-C6 -89°; C3-C5-C6-C7 114°; C5-C6-Si9-C10 -40°,0.00
2,C1-O2-C3-O4 1°; O2-C3-C5-C6 -164°; C3-C5-C6-C7 122°; C5-C6-Si9-C10 99°,0.14
3,C1-O2-C3-O4 -1°; O2-C3-C5-C6 163°; C3-C5-C6-C7 93°; C5-C6-Si9-C10 48°,0.44
4,C1-O2-C3-O4 -2°; O2-C3-C5-C6 -99°; C3-C5-C6-C7 -99°; C5-C6-Si9-C10 169°,0.69